## Isomers (computed, gas phase, 298.15 K)

### C5H12NOP (±0.8 kJ/mol)

isomer           relative enthalpy (kJ/mol)
C/C(CP(C)C)=N/O  0
C/C(CP(C)C)=N\O  1

### C8H12F3N (±0.9 kJ/mol)

isomer                     relative enthalpy (kJ/mol)
CN(C)/C(=C\C(F)(F)F)C1CC1  13
CN(C)/C(=C/C(F)(F)F)C1CC1  0

### C12H17N3O3 (±3 kJ/mol)

isomer                                    relative enthalpy (kJ/mol)
CCO/C=C/c1nc(C(=O)O)nc(C(C)(C)C)n1        0
COC(=O)[C@@]1(O)CC[C@@H](NN)c2c(C)cncc21  87

### C12H14O2S (±3 kJ/mol)

isomer                                   relative enthalpy (kJ/mol)
CS(=O)(=O)/C(=C/c1ccccc1)C1CC1           24
COc1ccc([C@@H](C=O)/C=C\SC)cc1           0
C[S@@](=O)/C=C/[C@@H]1C[C@@H]1Oc1ccccc1  113
C=CO[C@@H](/C=C/[S@](C)=O)c1ccccc1       90
C=C(S)CO/C=C\c1ccc(OC)cc1                51

### C11H18O (±0.9 kJ/mol)

isomer                       relative enthalpy (kJ/mol)
COC[C@@H]1CCC=C[C@H]1C1CC1   0
COC[C@@H]1CCC=C[C@@H]1C1CC1  3

### C13H20F3NO2S (±1.3 kJ/mol)

isomer                                            relative enthalpy (kJ/mol)
FC(F)(F)O[C@@H]1NCC[C@H]2CO[C@H]3CCCCSC[C@@]231   24
FC(F)(F)O[C@@H]1NCC[C@H]2CO[C@@H]3CCCCSC[C@]231   4
FC(F)(F)O[C@@H]1NCC[C@@H]2CO[C@H]3CCCCSC[C@]231   61
FC(F)(F)O[C@@H]1NCC[C@@H]2CO[C@H]3CCCCSC[C@@]231  0

### C7H13NO2 (±0.8 kJ/mol)

isomer           relative enthalpy (kJ/mol)
COC/C=C\C=N\COC  12
COC/C=C/C=N\COC  15
COC/C=C/C=N/COC  0
COC/C=C\C=N/COC  23

### C8H13NO2 (±2 kJ/mol)

isomer                    relative enthalpy (kJ/mol)
COCC1=C[C@@H](NC(C)=O)C1  97
C=C(C)N(C(=O)O)C1CCC1     0
C=CCC(=O)N(C)C[C@@H]1CO1  114
C=C(C)COCOCCC#N           88
C#CCCOC(=O)CN(C)C         147